Calculated geometry (gas phase, Å, at the energy minimum)

40
C14H19N5O2
H 2.050 -1.876 -2.974
H -0.280 -0.388 3.088
C -0.411 0.182 -3.053
C 0.421 -0.345 3.911
N 1.621 -1.832 1.364
H -1.187 3.677 0.617
C -0.493 1.694 -2.955
H -0.016 -0.282 4.897
H -0.068 -3.436 0.144
H -0.594 4.025 -1.022
H -2.475 1.590 -2.627
N 1.107 0.391 0.814
C 0.702 -0.888 0.885
H 2.780 -2.662 2.756
N 1.660 0.401 3.731
C -1.406 -0.425 -0.143
C 2.046 -1.881 2.564
C 0.248 1.233 0.256
H 0.448 -2.163 -2.241
H 0.387 2.078 -2.443
N 0.526 2.569 0.039
C -1.654 2.126 -0.839
C -0.883 -2.816 0.518
C 0.987 -1.685 -3.055
H 1.724 0.681 2.754
C -0.738 3.243 -0.280
H 2.167 -1.461 4.666
N -1.704 2.163 -2.305
C 1.708 -1.076 3.765
H -2.677 2.277 -0.498
H 1.158 3.011 0.685
H -2.364 -0.753 -0.530
H 0.597 -2.041 -4.005
H -0.469 2.070 -3.980
O 0.844 -0.261 -2.962
C -0.532 -1.361 0.412
H -1.057 -3.114 1.553
H -1.783 -3.031 -0.055
O -1.370 -0.531 -3.225
C -1.019 0.898 -0.225
SMILES: COC(=O)CN[C@@H]1CNc2nc(/N=C\[C@@H]3CN3)c(C)cc21

40
C14H19N5O2
C -1.890 1.801 0.191
H -4.723 3.031 1.373
C 0.435 -1.952 -0.664
N -4.736 1.356 3.354
C -0.673 3.991 -0.074
C 0.363 0.356 -0.211
N -0.808 -1.598 0.035
O 4.136 -3.614 -1.758
C -3.796 2.459 1.350
C 1.371 -0.749 -0.363
C -0.890 -0.210 0.017
C 3.516 -1.375 -1.342
O 2.395 -2.812 -2.928
H 2.024 -0.337 -2.243
H 3.821 -1.615 -0.324
H 4.796 -5.483 -2.124
H -1.453 4.370 -0.734
H 3.033 -5.280 -2.322
H -3.163 2.061 4.719
N -3.074 2.555 0.307
C 3.254 -2.665 -2.097
H 4.381 -0.915 -1.825
H 0.293 4.350 -0.424
H 0.829 -2.901 -0.304
H 4.133 -4.650 -3.558
C -3.797 2.338 3.890
H -1.647 -2.072 -0.261
H 1.863 -0.921 0.601
H -0.857 4.419 0.912
C -0.693 2.492 -0.038
H -4.600 0.461 3.806
C 0.463 1.730 -0.231
N 2.418 -0.439 -1.316
H -2.731 0.958 2.540
N -2.010 0.462 0.220
C 4.010 -4.837 -2.495
C -3.523 1.688 2.580
H -4.171 3.352 3.905
H 0.287 -2.020 -1.746
H 1.414 2.214 -0.417
SMILES: COC(=O)CN[C@@H]1CNc2nc(/N=C\[C@H]3CN3)c(C)cc21

40
C15H16BrFN4O3
H 0.399 1.823 0.965
H 2.658 -1.510 3.295
H 0.464 -1.898 -4.208
H -4.093 4.029 -1.152
H 3.888 -1.089 1.263
C 1.364 -0.268 2.213
H -2.202 -0.861 1.598
H 0.937 2.290 2.591
F -0.535 -2.183 0.205
C -1.984 -0.423 0.637
C 0.270 -1.169 -2.326
H -1.116 -1.669 -3.720
C -3.530 1.507 1.004
Br -4.044 0.884 2.705
H 3.560 -2.460 -0.605
H 1.464 -2.357 2.330
N 3.196 -1.823 1.319
N 1.980 -1.068 -0.644
O 2.040 0.776 1.687
C 2.708 -2.159 0.013
C -0.715 -0.499 -1.448
C 2.186 -1.542 2.310
C 1.514 -1.463 -1.924
C -2.593 0.782 0.227
H 1.929 2.725 1.169
H 2.801 0.562 -0.150
H -1.088 1.096 -2.819
C -3.671 3.112 -0.758
H 2.223 -1.937 -2.602
N -2.807 2.488 -1.523
C -1.081 -1.025 -0.189
C -2.268 1.333 -1.042
H 2.006 -2.989 0.093
O 0.245 -0.165 2.644
C 1.266 1.984 1.602
H -4.787 3.231 1.099
C -1.330 0.661 -1.859
C -4.071 2.666 0.522
N -0.163 -1.352 -3.640
O 2.979 -0.038 -0.884
SMILES: COC(=O)CNCN(O)/C=C(/N)c1cc2nccc(Br)c2cc1F

40
C15H16BrFN4O3
C 2.471 -3.604 1.458
C -1.661 5.036 -2.136
C 1.202 -3.351 2.251
Br -3.343 5.677 -2.694
C -0.009 2.003 -0.782
C -0.787 -0.287 -0.211
C 0.211 -2.031 3.897
H 3.108 -2.718 1.546
H -0.663 6.880 -2.545
H -0.379 -3.783 0.320
C 0.286 -0.966 -0.660
H 0.544 -1.297 4.622
H -2.558 -0.400 0.754
H -1.683 -1.813 0.721
C -2.316 1.525 -1.102
N 0.606 -2.251 -0.169
H -0.193 -2.909 4.391
C -1.520 3.708 -1.667
C 1.812 -2.829 -0.724
N 0.868 4.141 -1.320
O 1.381 -2.375 3.139
F -3.334 0.648 -1.040
O 0.178 -3.986 2.146
C -0.214 3.314 -1.270
C 0.674 5.360 -1.765
H 2.979 -4.440 1.940
H 1.543 6.006 -1.801
H 2.900 -4.508 -0.327
N -1.637 -0.804 0.765
H 1.666 -3.163 -1.755
H -3.580 3.039 -1.872
C -0.575 5.865 -2.190
O -0.481 -3.157 -0.418
H 0.987 1.741 -0.456
C -1.032 1.085 -0.698
H 2.565 -2.029 -0.694
N 2.160 -3.968 0.093
H 0.937 -0.533 -1.406
H -0.535 -1.602 3.231
C -2.577 2.777 -1.571
SMILES: COC(=O)CNCN(O)/C=C(\N)c1cc2nccc(Br)c2cc1F

33
C11H12FN5O2S2
O -4.833 1.032 -0.128
H 3.666 -2.168 -0.305
N 2.597 -0.728 2.170
N 3.636 -1.313 -0.840
H -6.212 2.152 -1.203
C 0.773 0.739 -2.003
C 1.217 -1.399 -0.311
F 3.056 0.806 -2.464
H -5.578 2.931 0.257
N -1.595 0.645 -1.582
H 0.642 1.576 -2.673
C 2.035 0.234 -1.805
S 2.363 -2.796 3.655
H -0.893 -1.412 0.022
C -3.739 1.389 -0.803
C 2.321 -0.843 -0.960
N 4.585 -0.405 -0.273
C -0.320 0.153 -1.350
C -2.647 0.361 -0.646
C -5.901 1.988 -0.176
H 4.868 0.228 -1.008
S 1.430 -2.769 0.791
H 4.133 0.132 0.462
N 3.134 -0.378 3.385
H -2.309 0.408 0.398
C 2.154 -1.952 2.160
O -3.630 2.410 -1.432
H 3.467 -1.259 5.247
H -6.705 1.554 0.406
C 3.086 -1.347 4.243
C -0.085 -0.930 -0.506
H -3.076 -0.631 -0.798
H -1.638 1.592 -1.927
SMILES: COC(=O)CNc1cc(F)c(NN)c(Sc2nncs2)c1